## Reaction enthalpies from bond strengths (calculated, gas phase, 298.15 K, bond dissociation enthalpies in kJ/mol, from a machine-learned potential, ±1.9 kJ/mol)

CCN(C)C(=O)CBr + [H][H] (hydrogen) -> CCNC + O=CCBr; broken N-C in CCN(C)C(=O)CBr 376.9, H-H in [H][H] (hydrogen) 435.4; formed N-H in CCNC 392.8, C-H in O=CCBr 371.0; ΔH 812.3 - 763.8 = 48.5 kJ/mol